## Computed tautomers (isolated molecules, 298.15 K, ±2 kJ/mol)

tautomer A,tautomer B,ΔH (A to B) (kJ/mol),ΔG (A to B) (kJ/mol),B at equilibrium (%)
C=C(O)CC1CCC(COC)CC1,COCC1CCC(CC(C)=O)CC1,-60,-64,>99
COCC1CCC(C=C(C)O)CC1,COCC1CCC(CC(C)=O)CC1,-56,-59,>99
OC(=CCl)OCC1CC1,O=C(CCl)OCC1CC1,-94,-96,>99